Calculated geometry and vibrations (isolated molecules, Å, at the energy minimum):

**O=C[C@H]1C[C@H]([N+](=O)[O-])C(=O)O1, C5H5NO5**

Frequencies (harmonic, cm-1): 32, 53, 85, 132, 153, 195, 277, 375, 410, 493, 549, 592, 653, 708, 756, 795, 844, 882, 938, 951, 1040, 1072, 1088, 1126, 1209, 1223, 1265, 1318, 1324, 1348, 1385, 1397, 1408, 1488, 1623, 1786, 1867, 2982, 3068, 3094, 3158, 3177
Zero-point energy: 289 kJ/mol
Entropy at 298.15 K (vibrations below 60 cm^-1 counted as 60): 414.3 J/(mol K)
Rotational constants (GHz): 2.055, 0.803, 0.668

16
C5H5NO5
H 0.347 1.700 1.391
H -0.768 -1.103 -1.184
O -1.522 2.900 0.559
O 1.057 -0.167 -1.106
N -1.208 1.860 0.015
H 0.276 -0.699 1.628
O -1.780 1.341 -0.934
C -0.013 1.127 0.546
C 1.027 1.078 -0.582
H -1.381 -0.500 1.055
C 0.693 -2.382 -0.302
O 1.720 1.970 -0.952
C 0.073 -1.016 -0.494
H 1.400 -2.696 -1.085
O 0.418 -3.084 0.637
C -0.338 -0.330 0.808

**CN(C)c1cc(O[C@H]2COCC[C@]2(Cl)C#N)co1, C12H15ClN2O3**

Frequencies (harmonic, cm-1): 11, 28, 47, 75, 101, 125, 131, 155, 165, 192, 211, 224, 253, 275, 284, 336, 343, 367, 390, 410, 420, 446, 505, 527, 535, 577, 598, 623, 656, 691, 716, 728, 750, 790, 861, 890, 920, 930, 947, 980, 992, 1017, 1044, 1059, 1084, 1108, 1128, 1135, 1162, 1167, 1172, 1181, 1211, 1224, 1264, 1267, 1276, 1292, 1328, 1332, 1362, 1374, 1388, 1394, 1424, 1436, 1450, 1473, 1480, 1494, 1497, 1505, 1510, 1513, 1521, 1635, 1661, 2289, 2979, 2987, 3002, 3009, 3048, 3076, 3096, 3107, 3118, 3124, 3139, 3142, 3164, 3276, 3305
Zero-point energy: 692 kJ/mol
Entropy at 298.15 K (vibrations below 60 cm^-1 counted as 60): 557.9 J/(mol K)
Rotational constants (GHz): 0.748, 0.199, 0.181

33
C12H15ClN2O3
C -0.779 0.982 2.837
H 0.170 1.442 4.715
C 1.885 0.018 -0.914
C 0.747 0.535 -0.403
O 1.164 -1.138 2.793
N -2.841 -0.159 3.989
H -1.966 -0.307 -3.688
C -0.211 0.634 -1.468
H 0.364 -1.712 1.036
H 1.229 1.513 3.292
H 2.840 -0.235 -0.495
C -0.450 0.198 1.560
H 0.071 -1.035 4.542
H -1.217 1.010 -1.418
C 0.044 -1.197 1.939
H -1.459 0.436 -5.220
H 1.762 -0.511 4.612
C 0.452 0.182 -2.571
O 1.715 -0.195 -2.262
C 0.427 0.958 3.774
H -0.773 -1.763 2.401
H -1.345 0.120 0.937
N 0.104 0.111 -3.902
H 0.036 -1.978 -4.286
O 0.565 0.925 0.893
H 1.630 -1.213 -4.442
H 0.397 -0.929 -5.673
H -1.518 1.411 -3.749
Cl -1.232 2.666 2.437
C -1.288 0.425 -4.146
C 0.567 -1.075 -4.610
C -1.946 0.366 3.479
C 0.857 -0.485 4.010

**CN(C)c1cc(O[C@H]2COCC[C@@]2(Cl)C#N)co1, C12H15ClN2O3**

Frequencies (harmonic, cm-1): 24, 38, 59, 72, 107, 126, 130, 169, 174, 184, 205, 228, 238, 253, 285, 305, 366, 374, 390, 400, 408, 464, 498, 526, 544, 559, 601, 606, 650, 666, 698, 703, 743, 775, 854, 892, 900, 924, 953, 996, 1002, 1024, 1063, 1085, 1088, 1102, 1129, 1139, 1160, 1166, 1179, 1181, 1207, 1234, 1255, 1276, 1285, 1302, 1333, 1352, 1365, 1384, 1390, 1401, 1426, 1446, 1459, 1470, 1476, 1492, 1498, 1505, 1511, 1511, 1522, 1632, 1663, 2294, 2984, 2990, 3018, 3018, 3048, 3066, 3095, 3105, 3122, 3126, 3127, 3141, 3164, 3287, 3300
Zero-point energy: 692 kJ/mol
Entropy at 298.15 K (vibrations below 60 cm^-1 counted as 60): 559.0 J/(mol K)
Rotational constants (GHz): 0.832, 0.181, 0.173

33
C12H15ClN2O3
C 0.020 1.468 1.403
C -0.075 -0.018 -0.404
H -1.658 2.487 2.282
H -0.942 0.117 4.872
H 0.098 -3.644 -2.356
H 0.666 -0.963 -4.943
H -1.251 1.740 -1.170
H 0.136 -3.788 -4.115
H -1.024 -0.448 -4.761
C -0.353 -1.300 -4.718
O -0.972 0.105 -2.436
H -0.951 1.848 4.492
C 0.744 0.760 3.705
C -1.401 1.474 1.955
H 1.396 1.007 4.542
C 1.038 1.696 2.534
C -0.337 -1.084 -2.328
C -0.806 0.766 -1.235
O -1.562 0.549 3.006
H 0.834 -2.042 -0.736
Cl 0.904 3.410 3.063
C 0.244 -1.224 -1.103
O 0.356 0.205 0.863
C 0.358 -3.130 -3.279
N 3.493 1.354 1.682
C 2.406 1.509 2.043
H -0.659 -2.024 -5.469
N -0.441 -1.929 -3.408
H 1.434 -2.915 -3.272
H 0.145 2.249 0.648
C -0.719 0.851 4.102
H 0.965 -0.254 3.371
H -2.088 1.170 1.168

**C[Si](C)(C)CCCN, C6H17NSi**

Frequencies (harmonic, cm-1): 42, 67, 86, 132, 150, 162, 166, 181, 191, 205, 236, 237, 271, 316, 432, 613, 650, 674, 698, 703, 717, 748, 773, 804, 853, 861, 866, 885, 961, 1041, 1058, 1074, 1109, 1206, 1274, 1287, 1288, 1295, 1336, 1338, 1392, 1397, 1453, 1459, 1461, 1461, 1472, 1473, 1478, 1490, 1509, 1664, 3001, 3009, 3026, 3026, 3026, 3036, 3036, 3054, 3084, 3107, 3108, 3109, 3110, 3110, 3111, 3495, 3580
Zero-point energy: 585 kJ/mol
Entropy at 298.15 K (vibrations below 60 cm^-1 counted as 60): 467.1 J/(mol K)
Rotational constants (GHz): 2.845, 0.689, 0.682

25
C6H17NSi
H -2.336 -0.061 0.982
H 0.991 -1.036 1.146
H -2.916 1.550 0.570
Si -0.552 1.273 -0.123
C -0.565 2.630 -1.408
N 1.520 -3.674 0.508
C -2.305 0.717 0.219
H -0.331 2.784 1.828
C 0.453 -0.175 -0.765
H -0.451 -1.734 0.436
H -1.134 3.495 -1.062
C 0.550 -1.360 0.198
H 1.460 0.182 -1.007
H 2.385 -2.145 -0.595
H 0.609 -4.055 0.725
H 0.211 1.161 2.242
H -1.016 2.287 -2.340
H 0.448 2.968 -1.633
H 0.948 -2.843 -1.304
H -2.774 0.319 -0.683
H 0.019 -0.510 -1.714
C 0.216 1.917 1.456
H 1.935 -3.403 1.391
H 1.251 2.222 1.293
C 1.383 -2.509 -0.360

**O=[N+]([O-])c1cccc(NCO)c1, C7H8N2O3**

Frequencies (harmonic, cm-1): 41, 58, 79, 166, 186, 223, 282, 336, 390, 411, 433, 488, 534, 539, 616, 619, 683, 690, 752, 811, 821, 889, 918, 927, 994, 1011, 1036, 1057, 1094, 1115, 1142, 1187, 1242, 1288, 1320, 1364, 1386, 1389, 1431, 1472, 1518, 1527, 1547, 1594, 1638, 1675, 3068, 3148, 3179, 3207, 3232, 3247, 3599, 3828
Zero-point energy: 403 kJ/mol
Entropy at 298.15 K (vibrations below 60 cm^-1 counted as 60): 428.5 J/(mol K)
Rotational constants (GHz): 1.487, 0.647, 0.474

20
C7H8N2O3
C -1.928 -1.307 0.623
O 1.654 2.495 0.938
C 0.428 -0.252 -0.417
H 0.692 3.669 -0.366
C 0.838 2.605 -0.211
C -0.575 0.614 0.018
H -1.077 2.495 0.524
H -2.846 -1.703 1.033
C -1.753 0.064 0.544
H 1.916 1.577 1.045
C -0.938 -2.182 0.186
O 1.089 -3.714 -0.743
H 1.340 2.195 -1.087
O 2.329 -1.994 -1.179
C 0.217 -1.620 -0.323
N 1.294 -2.511 -0.784
H -2.537 0.728 0.885
H -1.046 -3.252 0.238
H 1.359 0.096 -0.835
N -0.455 1.995 -0.091

**CS[C@]12C[C@H](OCS(N)(=O)=O)[C@H]3[C@@H](CN)CC[C@]31CCN2, C13H25N3O3S2**

Frequencies (harmonic, cm-1): 52, 60, 64, 70, 108, 129, 135, 149, 156, 172, 177, 180, 187, 209, 232, 248, 270, 290, 299, 327, 341, 353, 370, 372, 402, 407, 430, 446, 478, 500, 509, 559, 567, 577, 638, 659, 672, 701, 722, 746, 765, 783, 802, 815, 862, 865, 886, 913, 922, 931, 945, 961, 972, 975, 979, 984, 1002, 1008, 1019, 1028, 1051, 1064, 1092, 1101, 1115, 1138, 1147, 1152, 1154, 1176, 1180, 1196, 1208, 1210, 1229, 1245, 1248, 1262, 1284, 1291, 1293, 1298, 1312, 1322, 1336, 1346, 1350, 1356, 1362, 1365, 1376, 1387, 1398, 1418, 1424, 1432, 1471, 1478, 1488, 1493, 1501, 1503, 1512, 1518, 1525, 1603, 1679, 3015, 3033, 3033, 3038, 3044, 3046, 3068, 3072, 3075, 3080, 3084, 3090, 3091, 3111, 3112, 3116, 3118, 3123, 3127, 3140, 3354, 3484, 3546, 3582, 3633
Zero-point energy: 1039 kJ/mol
Entropy at 298.15 K (vibrations below 60 cm^-1 counted as 60): 618.5 J/(mol K)
Rotational constants (GHz): 0.409, 0.235, 0.176

46
C13H25N3O3S2
O 4.056 2.301 1.422
H -2.583 1.739 -2.494
O 3.220 0.185 0.426
H -1.857 -2.321 1.660
S 0.267 1.638 -1.996
N 3.214 0.515 2.911
H 2.600 -3.085 1.846
N -2.376 0.849 -2.062
H -0.666 3.765 -1.302
H 1.105 -0.393 -0.317
H -1.656 -3.412 0.310
H -1.666 0.266 -4.003
C 1.486 1.881 1.398
C 0.719 -2.283 1.981
C -1.466 -2.393 0.644
H -2.935 -0.757 -3.317
H 2.990 -0.482 2.906
C -0.931 -1.082 -2.445
C -0.982 -0.610 -0.996
N 2.183 -2.173 1.964
H 0.452 -3.264 2.377
C -1.245 0.881 -1.178
H 1.312 2.142 0.352
H -1.160 -2.142 -2.550
H -1.065 -0.099 1.764
H -1.198 3.321 -2.943
H 1.527 2.773 2.023
C -2.147 -1.351 -0.275
C -2.037 -0.188 -3.083
H -2.817 -1.811 -0.998
H 0.451 3.884 -2.667
H -0.930 2.434 0.350
H 0.319 -1.547 2.683
H 2.490 -1.615 1.174
H 0.034 -0.888 -2.908
C -1.303 1.417 0.251
C 0.120 -0.668 0.054
H 4.055 0.776 3.402
C 0.049 -2.087 0.626
O 0.551 0.985 1.921
S 3.146 1.198 1.440
H -2.757 -0.663 0.306
H -2.325 1.406 0.630
C -0.417 0.406 1.050
C -0.365 3.305 -2.242
H 0.538 -2.754 -0.092